Bond lengths and angles of O=C(CCO)[C@H](O)[C@@H]1CO1 (computed, isolated molecules, atoms numbered as in the SMILES, hydrogens last)

bond,length (Å)
O1=C2,1.215
C2-C3,1.503
C3-C4,1.520
C4-O5,1.411
C2-C6,1.525
C6-O7,1.395
C6-C8,1.514
C8-C9,1.458
C9-O10,1.435
O10-C8,1.425

angle,value (degrees)
O1-C2-C3,122.6
O1-C2-C6,118.7
C3-C2-C6,118.7
C2-C3-C4,112.4
C3-C4-O5,112.1
C2-C6-O7,110.0
C2-C6-C8,109.4
O7-C6-C8,112.3
C6-C8-C9,121.2
C6-C8-O10,115.3
C9-C8-O10,59.7
C8-C9-O10,59.0
C9-O10-C8,61.3